Conformers (calculated, gas phase, atoms numbered as in the SMILES, hydrogens last, machine-learned potential, ±0.004 eV):

**NN[C@@H]1[C@@H](Cl)CCN1[C@@H](CC[C@@H]1CCSC1)C(N)=O**

{"conformer": "1", "shape": "H20-N1-N2-C3 82°; N1-N2-C3-C4 -96°; C7-N8-C9-C10 72°; N8-C9-C10-C11 -173°; C9-C10-C11-C12 61°", "relative_energy_ev": 0.000}
{"conformer": "2", "shape": "H20-N1-N2-C3 31°; N1-N2-C3-C4 -61°; C7-N8-C9-C10 -55°; N8-C9-C10-C11 -156°; C9-C10-C11-C12 -67°", "relative_energy_ev": 0.028}
{"conformer": "3", "shape": "H20-N1-N2-C3 26°; N1-N2-C3-C4 67°; C7-N8-C9-C10 88°; N8-C9-C10-C11 -57°; C9-C10-C11-C12 177°", "relative_energy_ev": 0.063}
{"conformer": "4", "shape": "H20-N1-N2-C3 -31°; N1-N2-C3-C4 -168°; C7-N8-C9-C10 -53°; N8-C9-C10-C11 -152°; C9-C10-C11-C12 -175°", "relative_energy_ev": 0.098}
{"conformer": "5", "shape": "H20-N1-N2-C3 -70°; N1-N2-C3-C4 -59°; C7-N8-C9-C10 173°; N8-C9-C10-C11 69°; C9-C10-C11-C12 -174°", "relative_energy_ev": 0.109}

**NN[C@@H]1[C@@H](Cl)CCN1[C@@H](CC[C@H]1CCSC1)C(N)=O**

{"conformer": "1", "shape": "H20-N1-N2-C3 -161°; N1-N2-C3-C4 63°; C7-N8-C9-C10 -54°; N8-C9-C10-C11 -57°; C9-C10-C11-C12 -180°", "relative_energy_ev": 0.000}
{"conformer": "2", "shape": "H20-N1-N2-C3 31°; N1-N2-C3-C4 -62°; C7-N8-C9-C10 -53°; N8-C9-C10-C11 -169°; C9-C10-C11-C12 179°", "relative_energy_ev": 0.055}
{"conformer": "3", "shape": "H20-N1-N2-C3 25°; N1-N2-C3-C4 71°; C7-N8-C9-C10 73°; N8-C9-C10-C11 -155°; C9-C10-C11-C12 74°", "relative_energy_ev": 0.086}
{"conformer": "4", "shape": "H20-N1-N2-C3 -32°; N1-N2-C3-C4 -82°; C7-N8-C9-C10 50°; N8-C9-C10-C11 175°; C9-C10-C11-C12 -171°", "relative_energy_ev": 0.172}
{"conformer": "5", "shape": "H20-N1-N2-C3 -71°; N1-N2-C3-C4 172°; C7-N8-C9-C10 -63°; N8-C9-C10-C11 -172°; C9-C10-C11-C12 92°", "relative_energy_ev": 0.195}

**NN[C@@H]1[C@@](F)(CCO)CS[C@@]2(N)CC[C@H]3OCC[C@]132**

{"conformer": "1", "shape": "H20-N1-N2-C3 -81°; N1-N2-C3-C4 -142°; C3-C4-C6-C7 -42°; C4-C6-C7-O8 -61°; C6-C7-O8-H28 68°", "relative_energy_ev": 0.000}
{"conformer": "2", "shape": "H20-N1-N2-C3 -97°; N1-N2-C3-C4 -151°; C3-C4-C6-C7 -155°; C4-C6-C7-O8 81°; C6-C7-O8-H28 -62°; N2 on C3 axial; F5 on C4 equatorial; C6 on C4 axial; N12 on C11 axial; C13 on C11 equatorial; C18 on C19 axial; C15 on C19 equatorial", "relative_energy_ev": 0.115}
{"conformer": "3", "shape": "H20-N1-N2-C3 89°; N1-N2-C3-C4 -155°; C3-C4-C6-C7 48°; C4-C6-C7-O8 55°; C6-C7-O8-H28 172°; hydrogen bond N1-H···O16 2.20 Å", "relative_energy_ev": 0.124}
{"conformer": "4", "shape": "H20-N1-N2-C3 -83°; N1-N2-C3-C4 -143°; C3-C4-C6-C7 -159°; C4-C6-C7-O8 80°; C6-C7-O8-H28 -54°", "relative_energy_ev": 0.125}
{"conformer": "5", "shape": "H20-N1-N2-C3 -82°; N1-N2-C3-C4 -144°; C3-C4-C6-C7 -165°; C4-C6-C7-O8 -179°; C6-C7-O8-H28 -173°", "relative_energy_ev": 0.179}

**NN[C@@H]1[C@@](F)(CCO)CS[C@]2(N)CC[C@@H]3OCC[C@@]312**

{"conformer": "1", "shape": "H20-N1-N2-C3 -68°; N1-N2-C3-C4 -134°; C3-C4-C6-C7 -71°; C4-C6-C7-O8 75°; C6-C7-O8-H28 91°; N2 on C3 axial; F5 on C4 equatorial; C6 on C4 axial; N12 on C11 equatorial; C13 on C11 axial; C18 on C19 axial; C15 on C19 equatorial; hydrogen bond N1-H···O16 2.20 Å", "relative_energy_ev": 0.000}
{"conformer": "2", "shape": "H20-N1-N2-C3 -163°; N1-N2-C3-C4 -137°; C3-C4-C6-C7 -176°; C4-C6-C7-O8 174°; C6-C7-O8-H28 -68°; N2 on C3 axial; F5 on C4 equatorial; C6 on C4 axial; N12 on C11 equatorial; C13 on C11 axial; C18 on C19 axial; C15 on C19 equatorial; hydrogen bond N1-H···O16 2.00 Å", "relative_energy_ev": 0.013}
{"conformer": "3", "shape": "H20-N1-N2-C3 -67°; N1-N2-C3-C4 -136°; C3-C4-C6-C7 171°; C4-C6-C7-O8 58°; C6-C7-O8-H28 177°; N2 on C3 axial; F5 on C4 equatorial; C6 on C4 axial; N12 on C11 equatorial; C13 on C11 axial; C18 on C19 axial; C15 on C19 equatorial; hydrogen bond N1-H···O16 2.19 Å", "relative_energy_ev": 0.041}
{"conformer": "4", "shape": "H20-N1-N2-C3 89°; N1-N2-C3-C4 -90°; C3-C4-C6-C7 -70°; C4-C6-C7-O8 75°; C6-C7-O8-H28 -170°; N2 on C3 axial; F5 on C4 equatorial; C6 on C4 axial; N12 on C11 equatorial; C13 on C11 axial; C18 on C19 axial; C15 on C19 equatorial", "relative_energy_ev": 0.093}
{"conformer": "5", "shape": "H20-N1-N2-C3 46°; N1-N2-C3-C4 -133°; C3-C4-C6-C7 90°; C4-C6-C7-O8 -172°; C6-C7-O8-H28 -64°; N2 on C3 axial; F5 on C4 equatorial; C6 on C4 axial; N12 on C11 equatorial; C13 on C11 axial; C18 on C19 axial; C15 on C19 equatorial; hydrogen bond N1-H···O16 2.23 Å", "relative_energy_ev": 0.155}

**NN[C@@H]1[C@@H](F)[C@H]1C(F)(F)F**

{"conformer": "1", "shape": "H11-N1-N2-C3 -34°; N1-N2-C3-C4 -92°; C4-C6-C7-F8 162°", "relative_energy_ev": 0.000}
{"conformer": "2", "shape": "H11-N1-N2-C3 154°; N1-N2-C3-C4 -88°; C4-C6-C7-F8 -79°", "relative_energy_ev": 0.034}
{"conformer": "3", "shape": "H11-N1-N2-C3 -30°; N1-N2-C3-C4 139°; C4-C6-C7-F8 -78°", "relative_energy_ev": 0.067}
{"conformer": "4", "shape": "H11-N1-N2-C3 148°; N1-N2-C3-C4 25°; C4-C6-C7-F8 44°", "relative_energy_ev": 0.083}

**NN[C@@H]1[C@H](F)[C@H]1C(F)(F)F**

{"conformer": "1", "shape": "H11-N1-N2-C3 83°; N1-N2-C3-C4 -86°; C4-C6-C7-F8 33°", "relative_energy_ev": 0.000}
{"conformer": "2", "shape": "H11-N1-N2-C3 86°; N1-N2-C3-C4 137°; C4-C6-C7-F8 35°", "relative_energy_ev": 0.003}
{"conformer": "3", "shape": "H11-N1-N2-C3 85°; N1-N2-C3-C4 -81°; C4-C6-C7-F8 153°", "relative_energy_ev": 0.020}
{"conformer": "4", "shape": "H11-N1-N2-C3 -83°; N1-N2-C3-C4 -74°; C4-C6-C7-F8 34°", "relative_energy_ev": 0.021}
{"conformer": "5", "shape": "H11-N1-N2-C3 -85°; N1-N2-C3-C4 145°; C4-C6-C7-F8 -84°", "relative_energy_ev": 0.050}